**Car cut from table salt, Na18Cl18, heated, 1.5 ps at each temperature, calculated**

| temperature (K) | bonds left from before heating | pieces | outcome |
| --- | --- | --- | --- |
| 300 | 94% | 1 | bends but holds |
| 700 | 94% | 1 | bends but holds |
| 1100 | 85% | 1 | rearranges |
| 1600 | 55% | 1 | loses its order and draws into a ball |
| 2200 | 32% | 1 | loses its order |

---

**Giraffe cut from germanium, Ge54H74, heated, 1.5 ps at each temperature**

| temperature (K) | bonds left from before heating | pieces | outcome |
| --- | --- | --- | --- |
| 300 | 100% | 1 | holds its shape |
| 700 | 100% | 1 | holds its shape |
| 1100 | 100% | 1 | holds its shape |
| 1600 | 100% | 1 | bends but holds |
| 2200 | 100% | 1 | bends but holds |

---

**Horse cut from magnesium oxide, Mg27O27, heated, 1.5 ps at each temperature**

temperature (K)	bonds left from before heating	pieces	outcome
300	93%	1	bends but holds
700	87%	1	bends but holds
1100	86%	1	bends but holds
1600	77%	1	rearranges
2200	71%	1	rearranges

Relaxed (Å):
Mg (-6.91, 1.54, 1.54); Mg (-5.55, -2.96, -2.05); O (-5.70, -2.06, -0.33); Mg (-5.37, -1.01, 1.23); O (-5.69, -1.51, -3.18); Mg (-5.77, -0.38, -1.56); O (-5.64, 0.77, 0.25); Mg (-4.21, -0.30, -3.46); O (-5.33, 1.34, -2.54); Mg (-5.43, 2.38, -0.94); O (-3.97, -3.88, -1.33); Mg (-3.60, -2.17, -0.37); O (-3.44, -1.08, 1.25); O (-3.52, -0.70, -1.59); Mg (-3.58, 0.66, -0.01); O (-2.63, 1.68, 1.57); O (-2.64, 0.82, -3.67); Mg (-3.57, 2.17, -2.80); O (-3.56, 2.81, -0.97); Mg (-1.62, 0.03, -2.19); O (-1.72, 0.76, -0.26); Mg (-1.70, -0.11, 1.63); Mg (-1.83, 2.75, 0.05); O (0.26, -0.12, -1.93); Mg (0.20, 0.82, -0.17); O (0.18, -0.20, 1.59); O (0.05, 2.90, -0.12); Mg (2.11, 0.04, -1.93); O (2.23, 0.95, -0.13); Mg (2.02, -0.08, 1.66); Mg (1.89, 2.98, -0.09); O (3.75, -0.09, -2.79); Mg (4.03, 1.41, 0.58); O (3.82, 0.23, 2.07); O (3.73, 3.32, 0.11); Mg (7.11, 0.53, -5.26); O (6.37, -0.13, -3.71); Mg (4.75, -1.10, -4.04); O (7.22, 2.28, -5.71); Mg (5.34, 1.01, -2.52); O (5.68, 1.35, -0.56); Mg (5.26, -0.55, 3.06); O (5.63, -2.26, 3.96); Mg (6.34, 3.22, -4.45); O (5.52, 3.00, -2.84); Mg (5.19, 3.25, -1.02); Mg (6.79, 0.18, 0.37); O (6.92, -0.65, 1.93); Mg (7.58, -1.51, 3.55); O (7.08, -2.66, 7.03); O (6.28, -0.28, 4.71); Mg (5.96, -1.84, 5.83); O (9.05, -2.30, 4.36); Mg (8.60, -2.79, 6.04)

---

**Ring cut from copper chloride, Cu16Cl16**

Root-mean-square spreads of the atoms along three axes (Å): as cut 5.2 × 5.1 × 0.9, relaxed 3.9 × 2.2 × 1.5

Energy released: 16.6 eV, ±2%

As cut (Å):
Cu (-7.97, -2.66, -0.02); Cu (-7.95, 2.66, -0.01); Cl (-6.61, -3.99, -1.34); Cl (-6.64, -1.35, 1.34); Cl (-6.65, 1.35, -1.31); Cl (-6.65, 3.99, 1.31); Cu (-5.28, -5.34, 0.01); Cu (-5.31, 0.01, -0.01); Cu (-5.35, 5.35, 0.03); Cl (-3.99, -6.65, -1.33); Cu (-2.67, -7.97, -0.01); Cu (-2.68, 7.98, -0.02); Cl (-1.31, -6.63, 1.34); Cl (-1.33, 6.68, -1.32); Cu (-0.01, -5.31, 0.01); Cu (0.01, 5.27, 0.01); Cl (1.35, -6.62, -1.35); Cl (1.33, 6.63, 1.34); Cu (2.65, -7.97, 0.01); Cu (2.67, 7.93, -0.01); Cl (3.99, -6.66, 1.33); Cl (4.00, -4.01, -1.33); Cl (3.97, 6.64, -1.31); Cu (5.32, -5.31, 0.01); Cu (5.28, -0.01, 0.03); Cu (5.30, 5.29, 0.00); Cl (6.62, -3.97, 1.32); Cl (6.61, -1.32, -1.33); Cl (6.65, 1.31, 1.34); Cl (6.64, 4.00, -1.34); Cu (7.91, -2.66, 0.03); Cu (7.97, 2.71, 0.05)

Relaxed (Å):
Cu (-1.94, 0.22, -1.34); Cu (-2.41, 2.74, -0.06); Cl (-4.04, -0.18, -1.20); Cl (0.16, 0.46, -1.68); Cl (-2.41, 3.52, -2.08); Cl (-3.11, 1.96, 1.82); Cu (-3.33, -1.71, -2.51); Cu (-0.33, 2.80, -1.69); Cu (-1.24, 2.73, 2.51); Cl (-2.43, -3.19, -3.73); Cu (-1.11, -3.11, -2.06); Cu (-0.00, 1.57, 0.48); Cl (0.12, -3.12, -0.32); Cl (0.43, 0.05, 2.10); Cu (-0.23, -5.22, -0.49); Cu (1.56, 2.91, 2.10); Cl (-0.76, -7.27, -0.72); Cl (0.29, 3.74, 3.65); Cu (0.89, -7.51, 0.60); Cu (-0.20, 4.03, 0.60); Cl (2.56, -7.70, 1.90); Cl (3.62, -4.76, -0.88); Cl (-0.20, 6.24, 0.26); Cu (2.99, -5.78, 0.93); Cu (2.04, -0.47, 0.80); Cu (0.73, 5.26, -1.39); Cl (2.64, -3.99, 2.31); Cl (3.54, -1.14, -0.57); Cl (3.35, 2.43, 0.97); Cl (1.64, 3.81, -2.68); Cu (3.12, -3.03, 0.44); Cu (1.95, 3.06, -0.57)

---

**Spider cut from silicon carbide, C12H22Si10, heated, 1.5 ps at each temperature**

| temperature (K) | bonds left from before heating | pieces | outcome |
| --- | --- | --- | --- |
| 300 | 100% | 1 | holds its shape |
| 700 | 100% | 1 | holds its shape |
| 1100 | 100% | 1 | holds its shape |
| 1600 | 100% | 1 | holds its shape |
| 2200 | 98% | 1 | holds its shape |

Relaxed (Å):
C (-3.35, -1.21, -1.19); C (-2.75, 1.54, 1.59); Si (-2.31, -2.30, -0.13); Si (-2.69, 0.24, -1.79); Si (-2.30, -0.16, 2.09); Si (-2.00, 2.37, 0.11); C (-1.22, -3.35, -1.18); C (-1.23, -1.22, 1.00); C (-1.21, 1.04, -1.01); C (-1.65, 1.42, 2.76); C (-0.67, 3.42, 0.89); Si (0.24, -2.70, -1.78); Si (-0.17, -2.29, 2.09); Si (-0.10, -0.10, 0.00); Si (-0.06, 2.18, 2.15); C (1.53, -2.76, 1.60); C (1.04, -1.22, -1.01); C (1.41, -1.65, 2.77); C (0.95, 0.95, 1.15); Si (2.36, -2.01, 0.12); Si (2.17, -0.06, 2.15); C (3.42, -0.69, 0.90); H (-4.26, -1.60, -1.63); H (-3.73, 1.90, 1.92); H (-3.15, -3.14, 0.76); H (-3.35, 1.07, -2.82); H (-3.26, -0.92, 2.91); H (-3.01, 3.11, -0.69); H (-1.61, -4.26, -1.62); H (-0.63, 1.57, -1.78); H (-1.99, 1.73, 3.74); H (-1.14, 4.28, 1.38); H (0.10, 3.78, 0.20); H (1.07, -3.37, -2.80); H (-0.93, -3.25, 2.92); H (0.75, 2.75, 3.25); H (1.88, -3.73, 1.93); H (1.57, -0.65, -1.77); H (1.72, -1.99, 3.75); H (1.58, 1.58, 0.50); H (3.10, -3.02, -0.68); H (2.75, 0.75, 3.25); H (4.28, -1.16, 1.39); H (3.78, 0.08, 0.21)

---

**Table cut from magnesium oxide, Mg18O18, heated, 1.5 ps at each temperature**

temperature (K),bonds left from before heating,pieces,outcome
300,100%,1,folds up
700,96%,1,folds up
1100,95%,1,folds up
1600,91%,1,bends but holds
2200,84%,1,rearranges

Relaxed (Å):
Mg (-6.21, -2.09, -4.24); O (-5.28, -3.39, -3.41); Mg (-5.82, 1.20, -3.65); O (-5.66, -0.61, -3.27); Mg (-4.60, -2.02, -2.31); O (-3.49, -1.54, -0.88); Mg (-3.78, -0.04, 0.27); O (-4.00, 1.79, 0.09); O (-6.67, 2.15, -5.06); Mg (-5.82, 3.59, -4.39); O (-4.91, 2.85, -2.96); Mg (-3.74, 2.79, -1.50); Mg (-1.65, -1.42, -0.45); O (-1.94, 0.01, 0.89); Mg (-2.07, 2.01, 0.47); O (-1.90, 3.10, -1.21); O (0.19, -1.23, -0.48); Mg (0.02, 0.18, 0.97); O (-0.14, 2.21, 0.80); Mg (-0.07, 3.11, -0.97); O (2.96, -0.57, -5.90); Mg (3.02, -0.29, -3.98); O (3.13, -0.20, -2.01); Mg (2.00, -0.71, -0.59); O (1.99, 0.34, 1.00); Mg (1.79, 2.15, 0.64); Mg (2.91, 1.35, -6.08); O (2.79, 1.73, -4.22); Mg (3.00, 2.16, -2.34); O (1.81, 2.94, -1.09); Mg (4.86, -0.31, -5.94); O (5.13, -0.23, -4.06); Mg (5.00, 0.24, -2.23); O (4.81, 1.59, -6.26); Mg (4.89, 1.87, -4.33); O (4.95, 2.11, -2.42)